## Proton affinities (computed, isolated molecules, 298.15 K, ±0.03 eV)

### CC(=O)NC1CCC(=O)C(C(C)C)C1

ion formed	atom	proton affinity (eV)
CC(=[OH+])NC1CCC(=O)C(C(C)C)C1	O	9.262
CC(=O)NC1CCC(=[OH+])C(C(C)C)C1	O	8.763

### CC(=O)NC1CCC(=O)C(Cc2ccccc2)C1

ion formed	atom	proton affinity (eV)
CC(=[OH+])NC1CCC(=O)C(Cc2ccccc2)C1	O	9.292

### CC(=O)NC1CCC(=O)C(Cl)C1

ion formed	atom	proton affinity (eV)
CC(=[OH+])NC1CCC(=O)C(Cl)C1	O	9.262

### CC(=O)NC1CCC(=O)C(N(C)C)C1

ion formed	atom	proton affinity (eV)
CC(=O)NC1CCC(=O)C([NH+](C)C)C1	N	10.314
CC(=[OH+])NC1CCC(=O)C(N(C)C)C1	O	9.264